**Computed bonds broken and formed (isolated molecules, 298.15 K, bond dissociation enthalpies in kJ/mol, ±2 kJ/mol)**

CSc1ccncc1C#N + C → CC + N#Cc1cnccc1S
Broken: C-S in CSc1ccncc1C#N 299.6, C-H in C 438.0
Formed: C-C in CC 376.5, S-H in N#Cc1cnccc1S 364.1
ΔH = 737.6 - 740.6 = -3.0 kJ/mol

CSc1ccncc1C(C)(C)C + Cl → CSc1ccnc(Cl)c1C(C)(C)C + [H][H]
Broken: C-H in CSc1ccncc1C(C)(C)C 437.9, Cl-H in Cl 431.1
Formed: C-Cl in CSc1ccnc(Cl)c1C(C)(C)C 336.7, H-H in [H][H] 435.4
ΔH = 869.0 - 772.1 = 96.9 kJ/mol